## Calculated geometry of N#CCCN(C=O)Cc1ccncc1, C10H11N3O (gas phase, Å, at the energy minimum)

Rotational constants (GHz): 1.145, 0.429, 0.350

25
N#CCCN(C=O)Cc1ccncc1 C10H11N3O
H -3.8392 -1.1362 -1.0377
H 0.7439 -1.3016 0.4691
C -3.2288 -0.6268 -0.3035
H 3.4658 -0.7117 -0.7957
C -1.7537 0.6345 1.5858
O 2.0069 -0.0505 -2.8397
C 3.0618 0.0096 1.1249
C -1.9845 -0.1225 -0.6581
N 0.9268 0.2657 -0.8675
C 1.3824 -1.0163 -0.3651
C -3.0108 0.0964 1.8410
H 1.2804 -1.7561 -1.1566
H -0.0128 2.0689 -0.5566
C 2.8513 -0.9743 0.0638
C -1.2233 0.5311 0.3061
H 3.1662 -1.9538 0.4218
C 0.1235 1.1268 -0.0229
H 0.9148 1.6145 -2.4147
C 1.3063 0.6314 -2.1165
H -1.1988 1.1206 2.3772
N 3.1680 0.8028 1.9594
N -3.7504 -0.5270 0.9228
H -3.4411 0.1656 2.8315
H 0.6609 1.3540 0.8988
H -1.6157 -0.2450 -1.6676